Distorted molecules: calculated positions (Å), relaxed positions (Å), forces (kcal/mol/Å, ±0.2) and work on the way back, half of force times distance (kcal/mol); atoms in the order of the SMILES, hydrogens last

COCC(=O)CP(C)(C)=O

atom	x (Å)	y (Å)	z (Å)	x0 (Å)	y0 (Å)	z0 (Å)	Fx (kcal/mol/Å)	Fy (kcal/mol/Å)	Fz (kcal/mol/Å)	work (kcal/mol)
C1	-1.674	1.559	-2.278	-1.625	1.603	-2.253	103.2	53.8	26.6	4.0
O2	-0.458	0.762	-2.154	-0.497	0.751	-2.179	-48.9	-34.6	1.2	1.1
C3	-0.867	-0.624	-1.882	-0.859	-0.576	-1.895	-0.4	108.8	13.9	2.5
C4	0.180	-1.238	-1.183	0.246	-1.279	-1.136	68.3	-18.5	67.1	4.2
O5	0.299	-2.429	-1.139	0.335	-2.487	-1.145	-0.2	-40.6	-6.8	1.2
C6	1.116	-0.397	-0.306	1.144	-0.419	-0.283	-0.3	-51.8	10.9	0.7
P7	0.279	-0.006	1.221	0.258	0.025	1.246	-58.7	28.7	3.9	1.1
C8	0.260	-1.505	2.166	0.279	-1.483	2.224	21.3	-7.2	57.7	1.8
C9	1.297	1.155	2.052	1.365	1.166	2.085	59.8	19.4	-5.7	2.0
O10	-1.091	0.588	1.063	-1.097	0.562	0.999	18.5	-16.6	-7.7	0.4
H11	-2.166	1.619	-1.336	-2.146	1.618	-1.294	-14.5	-6.7	15.3	0.2
H12	-2.250	1.268	-3.080	-2.310	1.280	-3.042	-30.6	-14.1	-38.9	0.1
H13	-1.148	2.555	-2.434	-1.258	2.597	-2.487	-32.8	-18.3	-4.6	1.5
H14	-1.743	-0.640	-1.279	-1.732	-0.603	-1.233	-18.6	2.7	17.5	0.4
H15	-1.041	-1.128	-2.726	-1.079	-1.145	-2.801	-17.6	-42.3	-80.3	3.7
H16	2.029	-0.988	-0.039	2.048	-0.973	-0.039	-16.6	12.5	-12.6	-0.1
H17	1.287	0.493	-0.798	1.376	0.511	-0.800	18.2	44.8	-19.9	1.2
H18	-0.230	-2.305	1.614	-0.241	-2.266	1.674	2.1	0.1	3.0	0.1
H19	-0.259	-1.312	3.177	-0.245	-1.297	3.160	10.1	-5.2	-39.8	0.4
H20	1.314	-1.790	2.479	1.297	-1.810	2.430	-25.9	1.4	-15.6	0.6
H21	1.053	1.331	3.062	0.954	1.397	3.066	-28.1	6.0	25.4	1.6
H22	2.326	0.802	2.216	2.362	0.743	2.200	0.3	-3.8	-14.4	0.2
H23	1.388	2.136	1.535	1.424	2.086	1.505	-8.6	-18.6	3.8	0.3

Sum of the work: 29.4 kcal/mol. Energy above the relaxed shape: 28.6 kcal/mol

C#CCCOCOCN(C)C

atom	x (Å)	y (Å)	z (Å)	x0 (Å)	y0 (Å)	z0 (Å)	Fx (kcal/mol/Å)	Fy (kcal/mol/Å)	Fz (kcal/mol/Å)	work (kcal/mol)
C1	-3.437	-2.663	-1.446	-3.450	-2.646	-1.501	-177.8	-155.9	-20.4	0.4
C2	-2.585	-1.915	-1.390	-2.548	-1.851	-1.408	182.8	157.9	23.3	8.2
C3	-1.435	-0.942	-1.273	-1.422	-0.925	-1.319	-6.8	-28.4	-41.7	0.7
C4	-0.172	-1.455	-2.012	-0.189	-1.502	-2.013	-43.9	-43.6	13.0	1.4
O5	0.866	-0.552	-1.998	0.883	-0.578	-2.057	-5.1	9.6	-23.8	0.5
C6	1.698	-0.681	-0.948	1.735	-0.625	-0.947	60.1	28.4	48.9	1.9
O7	1.193	-0.133	0.309	1.177	-0.107	0.222	-0.3	-15.0	-49.1	1.9
C8	0.989	1.304	0.177	1.026	1.324	0.178	45.5	-16.2	-42.9	0.7
N9	0.611	1.800	1.363	0.584	1.837	1.422	-36.3	14.1	108.9	4.0
C10	-0.779	1.411	1.788	-0.761	1.417	1.773	36.3	-7.7	-17.5	0.4
C11	1.542	1.489	2.510	1.522	1.600	2.506	-38.1	113.1	-10.2	6.7
H12	-4.266	-3.379	-1.579	-4.254	-3.335	-1.574	26.2	22.6	6.4	0.7
H13	-1.665	-0.028	-1.787	-1.683	0.021	-1.795	-11.4	12.5	-2.3	0.4
H14	-1.126	-0.701	-0.302	-1.190	-0.719	-0.275	-2.7	2.3	37.9	0.6
H15	-0.515	-1.673	-3.015	-0.434	-1.742	-3.046	10.7	4.2	-11.5	0.5
H16	0.117	-2.435	-1.572	0.124	-2.421	-1.510	2.3	12.1	-3.2	0.0
H17	2.036	-1.718	-0.742	2.005	-1.657	-0.718	-14.7	9.1	-0.3	0.5
H18	2.635	-0.081	-1.194	2.618	-0.050	-1.240	-25.2	-14.4	2.8	-0.1
H19	1.994	1.747	-0.091	1.999	1.759	-0.073	-19.2	-9.8	-1.5	-0.1
H20	0.248	1.593	-0.578	0.304	1.582	-0.598	4.3	-12.0	-2.9	0.2
H21	-1.390	1.664	0.949	-1.435	1.629	0.944	-17.8	0.8	-9.1	0.4
H22	-1.083	1.987	2.650	-1.097	1.984	2.640	1.5	1.1	4.0	0.0
H23	-0.842	0.321	1.984	-0.824	0.349	2.014	-2.0	11.9	1.1	0.2
H24	2.472	1.973	2.241	2.512	1.944	2.210	14.6	-15.2	-2.1	0.5
H25	1.170	2.231	3.335	1.207	2.169	3.379	11.9	-45.1	-22.0	1.1
H26	1.572	0.479	2.755	1.590	0.542	2.785	5.0	-36.4	14.2	-0.9

Sum of the work: 30.8 kcal/mol. Energy above the relaxed shape: 30.2 kcal/mol

C=C[C@@H](S)N/C=C\B(O)O

atom	x (Å)	y (Å)	z (Å)	x0 (Å)	y0 (Å)	z0 (Å)	Fx (kcal/mol/Å)	Fy (kcal/mol/Å)	Fz (kcal/mol/Å)	work (kcal/mol)
C1	1.556	2.255	0.773	1.608	2.311	0.822	241.1	67.1	8.4	8.4
C2	2.402	1.560	-0.048	2.199	1.551	-0.098	-353.0	-78.7	40.4	35.2
C3	1.595	0.383	-0.879	1.531	0.445	-0.856	56.4	4.8	6.5	-1.6
S4	2.518	-1.287	-0.792	2.604	-1.066	-0.804	1.1	21.8	-6.7	2.5
N5	0.259	0.223	-0.594	0.185	0.231	-0.438	-77.5	-7.4	191.6	17.8
C6	-0.698	-0.541	-1.238	-0.691	-0.453	-1.237	127.3	82.3	-112.5	4.0
C7	-1.883	-0.922	-0.945	-1.823	-1.073	-0.828	-103.7	-88.9	99.9	9.4
B8	-2.291	-1.258	0.687	-2.276	-1.189	0.635	44.0	53.0	-62.9	3.8
O9	-3.441	-1.859	1.071	-3.415	-1.836	1.038	5.0	-3.2	-3.8	0.1
O10	-1.406	-0.685	1.635	-1.514	-0.625	1.633	101.4	-13.7	-251.0	-5.6
H11	2.303	3.106	1.444	2.167	3.080	1.334	-66.0	-52.2	-42.3	7.5
H12	0.618	2.149	1.007	0.564	2.199	1.073	-111.7	-15.8	21.1	3.3
H13	3.277	1.705	-0.214	3.245	1.694	-0.337	237.3	37.4	-42.5	-1.4
H14	1.513	0.723	-1.873	1.527	0.684	-1.923	27.7	-0.9	-41.2	1.2
H15	2.648	-1.236	0.536	2.686	-1.112	0.531	-0.2	0.0	1.9	0.0
H16	0.061	0.125	0.563	0.040	0.108	0.555	17.9	9.8	-90.4	0.1
H17	-0.359	-0.390	-2.322	-0.418	-0.437	-2.286	-20.0	-26.7	18.7	1.6
H18	-2.452	-1.528	-1.678	-2.416	-1.511	-1.620	10.6	19.7	3.6	0.5
H19	-3.915	-2.127	0.278	-3.904	-2.216	0.309	-2.4	-0.3	7.1	0.1
H20	-1.850	-0.725	2.323	-1.899	-0.783	2.497	-135.3	-8.4	254.0	25.7

Sum of the work: 112.5 kcal/mol. Energy above the relaxed shape: 114.3 kcal/mol

O=[N+]([O-])c1ccc(CC(=S)OCCCl)cc1

atom	x (Å)	y (Å)	z (Å)	x0 (Å)	y0 (Å)	z0 (Å)	Fx (kcal/mol/Å)	Fy (kcal/mol/Å)	Fz (kcal/mol/Å)	work (kcal/mol)
O1	-1.498	4.043	-2.879	-1.489	4.035	-2.885	-2.4	10.5	-10.3	0.0
N2	-1.875	2.911	-2.660	-1.870	2.897	-2.654	-4.7	-18.0	4.0	0.1
O3	-2.663	2.250	-3.339	-2.655	2.270	-3.348	6.9	15.1	0.1	0.2
C4	-1.340	2.259	-1.476	-1.345	2.235	-1.453	0.7	-15.6	24.1	0.5
C5	-0.443	2.928	-0.632	-0.458	2.925	-0.644	-16.7	12.6	-39.4	0.3
C6	0.047	2.287	0.456	0.033	2.290	0.489	27.1	-4.0	62.1	0.8
C7	-0.369	0.997	0.818	-0.361	0.991	0.804	5.6	2.8	-14.0	0.1
C8	0.242	0.311	2.034	0.214	0.302	2.018	-33.9	-36.2	-22.1	0.8
C9	1.335	-0.631	1.616	1.346	-0.601	1.597	47.7	32.4	-2.8	0.8
S10	2.950	-0.181	1.687	2.922	-0.207	1.675	-30.7	-12.7	0.3	0.6
O11	0.879	-1.738	1.094	0.849	-1.738	1.112	-22.0	-2.4	5.4	0.4
C12	1.770	-2.663	0.535	1.754	-2.676	0.526	3.3	-26.6	-4.1	0.2
C13	0.954	-3.833	0.032	0.929	-3.827	0.021	-15.6	1.5	13.0	0.1
Cl14	-0.119	-3.360	-1.289	-0.141	-3.325	-1.312	-6.2	6.7	-11.3	0.3
C15	-1.270	0.352	-0.038	-1.251	0.321	-0.036	-2.4	-32.3	16.4	0.5
C16	-1.781	0.969	-1.168	-1.752	0.939	-1.172	13.8	17.2	-3.2	-0.1
H17	-0.158	3.933	-0.890	-0.167	3.930	-0.904	2.6	2.2	0.8	0.0
H18	0.755	2.790	1.177	0.734	2.807	1.132	-17.8	-9.4	-25.9	0.7
H19	0.647	0.987	2.730	0.597	1.033	2.723	6.3	20.5	17.0	0.3
H20	-0.558	-0.312	2.485	-0.552	-0.304	2.502	9.4	9.8	0.9	0.1
H21	2.316	-2.214	-0.277	2.307	-2.189	-0.275	6.9	6.2	-4.3	0.0
H22	2.462	-3.038	1.292	2.460	-3.016	1.283	2.0	5.1	0.6	0.1
H23	0.251	-4.203	0.812	0.299	-4.233	0.806	21.9	-0.4	-10.2	0.6
H24	1.609	-4.590	-0.390	1.581	-4.606	-0.364	-0.8	-3.5	8.9	0.2
H25	-1.558	-0.706	0.174	-1.544	-0.694	0.193	4.3	24.1	-3.4	0.1
H26	-2.464	0.485	-1.833	-2.441	0.439	-1.834	-5.1	-5.5	-2.6	0.1

Sum of the work: 7.7 kcal/mol. Energy above the relaxed shape: 7.7 kcal/mol

CCC(=O)OC(=O)CC(C)C

atom	x (Å)	y (Å)	z (Å)	x0 (Å)	y0 (Å)	z0 (Å)	Fx (kcal/mol/Å)	Fy (kcal/mol/Å)	Fz (kcal/mol/Å)	work (kcal/mol)
C1	0.107	-3.357	-2.454	0.118	-3.374	-2.468	27.8	0.4	-19.2	0.3
C2	0.021	-2.002	-1.790	0.022	-2.021	-1.788	-23.0	-10.6	25.6	0.1
C3	1.354	-1.441	-1.468	1.367	-1.441	-1.482	13.1	7.9	-9.0	0.1
O4	2.399	-1.921	-1.771	2.430	-1.884	-1.771	1.0	4.7	5.6	0.1
O5	1.320	-0.138	-0.874	1.296	-0.167	-0.866	-3.0	-10.0	-0.8	0.2
C6	0.995	-0.155	0.453	0.996	-0.167	0.459	6.4	22.3	-19.3	-0.2
O7	0.840	-1.175	1.039	0.816	-1.179	1.082	-6.6	-25.3	20.5	0.6
C8	0.879	1.231	1.034	0.908	1.223	1.020	34.0	-10.6	-26.5	0.7
C9	-0.468	1.477	1.598	-0.479	1.492	1.609	-19.1	33.1	5.7	0.4
C10	-0.485	2.853	2.294	-0.492	2.853	2.292	2.2	-12.4	-1.8	0.0
C11	-1.553	1.432	0.514	-1.550	1.415	0.530	17.4	-51.0	26.7	0.7
H12	-0.837	-3.776	-2.719	-0.877	-3.760	-2.679	-18.8	-1.8	2.3	0.4
H13	0.681	-3.304	-3.395	0.667	-3.301	-3.403	-4.2	3.5	9.2	0.0
H14	0.644	-4.063	-1.840	0.638	-4.087	-1.832	1.1	-4.0	6.8	0.1
H15	-0.511	-1.300	-2.419	-0.503	-1.291	-2.408	-2.6	7.1	-0.1	0.0
H16	-0.527	-2.081	-0.812	-0.523	-2.079	-0.846	7.4	4.3	-20.6	0.4
H17	1.161	1.932	0.244	1.142	1.949	0.243	-6.6	2.1	2.4	0.1
H18	1.675	1.292	1.772	1.663	1.298	1.804	-1.5	1.1	8.3	0.1
H19	-0.642	0.740	2.363	-0.673	0.719	2.354	-6.8	-11.1	4.8	0.2
H20	-1.474	3.041	2.691	-1.469	3.057	2.728	-3.2	0.3	8.4	0.1
H21	0.268	2.876	3.090	0.252	2.905	3.087	-6.1	3.3	-2.1	0.1
H22	-0.293	3.659	1.596	-0.274	3.644	1.573	5.6	2.0	-5.0	0.1
H23	-2.508	1.607	0.946	-2.537	1.605	0.951	-19.6	3.8	6.6	0.3
H24	-1.565	0.432	0.043	-1.576	0.433	0.056	-2.7	9.2	2.8	0.0
H25	-1.360	2.136	-0.225	-1.366	2.160	-0.246	7.7	31.7	-31.2	0.7

Sum of the work: 5.6 kcal/mol. Energy above the relaxed shape: 5.6 kcal/mol